**Calculated acidities of O=CC1CCN(C(F)(F)F)C(=O)C1 (gas phase, 298.15 K, ±0.6 kcal/mol)**

ion formed	atom	deprotonation enthalpy (kcal/mol)
O=C[C-]1CCN(C(F)(F)F)C(=O)C1	C	347.8
O=CC1[CH-]C(=O)N(C(F)(F)F)CC1	C	351.8